**Conformers, computed (isolated molecules, atoms numbered as in the SMILES, hydrogens last, machine-learned potential, ±0.1 kcal/mol)**

CO[C@@]12CC[C@H]1CCCN2

conformer: shape | relative energy (kcal/mol)
1: C1-O2-C3-C4 82°; O2 on C3 axial; C4 on C3 equatorial; C5 on C6 equatorial | 0.00
2: C1-O2-C3-C4 78° | 3.40
3: C1-O2-C3-C4 80° | 3.76
4: C1-O2-C3-C4 -40° | 6.48
5: C1-O2-C3-C4 -42°; O2 on C3 axial; C4 on C3 equatorial; C5 on C6 equatorial | 8.38

CC#CCOCS

1: C3-C4-O5-C6 -62°; C4-O5-C6-S7 -67°; O5-C6-S7-H15 -69° | 0.00
2: C3-C4-O5-C6 -180°; C4-O5-C6-S7 70°; O5-C6-S7-H15 68° | 1.55
3: C3-C4-O5-C6 -65°; C4-O5-C6-S7 -179°; O5-C6-S7-H15 70° | 2.57
4: C3-C4-O5-C6 -65°; C4-O5-C6-S7 180°; O5-C6-S7-H15 71° | 2.58
5: C3-C4-O5-C6 65°; C4-O5-C6-S7 177°; O5-C6-S7-H15 72° | 2.63

15
CC#CCOCS conformer 1, 0.00 kcal/mol
C 0.95 -1.62 2.46
C 0.75 -1.16 1.09
C 0.58 -0.78 -0.04
C 0.36 -0.30 -1.41
O 0.33 1.11 -1.51
C -0.70 1.71 -0.77
S -2.38 1.37 -1.38
H 2.01 -1.62 2.71
H 0.44 -0.98 3.17
H 0.57 -2.63 2.58
H -0.58 -0.72 -1.79
H 1.17 -0.62 -2.06
H -0.70 1.38 0.26
H -0.52 2.78 -0.81
H -2.26 2.07 -2.51

15
CC#CCOCS conformer 2, 1.55 kcal/mol
C 1.75 2.88 1.11
C 0.94 1.69 0.86
C 0.28 0.71 0.64
C -0.55 -0.47 0.40
O -0.01 -1.21 -0.69
C -0.75 -2.36 -0.97
S -2.39 -2.05 -1.71
H 2.31 2.78 2.03
H 1.12 3.76 1.18
H 2.46 3.03 0.29
H -0.57 -1.10 1.30
H -1.57 -0.17 0.17
H -0.16 -2.95 -1.66
H -0.95 -2.94 -0.07
H -1.92 -1.58 -2.87

15
CC#CCOCS conformer 3, 2.57 kcal/mol
C 2.49 -1.82 -0.53
C 1.35 -1.19 0.12
C 0.40 -0.68 0.66
C -0.77 -0.05 1.30
O -1.74 0.39 0.37
C -1.25 1.42 -0.46
S -2.52 1.96 -1.60
H 3.16 -2.25 0.21
H 3.05 -1.09 -1.11
H 2.17 -2.61 -1.20
H -0.43 0.79 1.92
H -1.27 -0.76 1.94
H -0.42 1.07 -1.08
H -0.90 2.26 0.15
H -3.30 2.55 -0.68

15
CC#CCOCS conformer 4, 2.58 kcal/mol
C -2.56 -1.28 1.24
C -1.60 -0.76 0.27
C -0.81 -0.34 -0.54
C 0.17 0.16 -1.50
O 1.51 0.08 -1.03
C 1.72 0.90 0.10
S 3.41 0.76 0.66
H -2.79 -2.32 1.05
H -2.16 -1.19 2.25
H -3.49 -0.71 1.20
H -0.07 1.20 -1.75
H 0.14 -0.43 -2.41
H 1.48 1.94 -0.14
H 1.10 0.58 0.94
H 3.96 1.42 -0.36

N#Cc1ccc(C(=O)/C=C/[C@@H](O)S)cc1

1: C5-C6-C7-O8 15°; C6-C7-C9-C10 -170°; C9-C10-C11-O12 -7°; C10-C11-O12-H21 167°; C10-C11-S13-H22 -54° | 0.00
2: C5-C6-C7-O8 31°; C6-C7-C9-C10 26°; C9-C10-C11-O12 -6°; C10-C11-O12-H21 170°; C10-C11-S13-H22 -58° | 1.23
3: C5-C6-C7-O8 -16°; C6-C7-C9-C10 171°; C9-C10-C11-O12 0°; C10-C11-O12-H21 81°; C10-C11-S13-H22 170° | 1.30
4: C5-C6-C7-O8 -18°; C6-C7-C9-C10 167°; C9-C10-C11-O12 128°; C10-C11-O12-H21 167°; C10-C11-S13-H22 -56° | 1.91
5: C5-C6-C7-O8 31°; C6-C7-C9-C10 27°; C9-C10-C11-O12 1°; C10-C11-O12-H21 73°; C10-C11-S13-H22 171° | 1.98